## Electron affinities of radicals, computed (isolated molecules, 298.15 K, from a machine-learned potential, ±0.6 kcal/mol)

| radical | anion | electron affinity (kcal/mol) |
| --- | --- | --- |
| [CH2]C(=O)OCCC=O | [CH2-]C(=O)OCCC=O | 46.9 |
| COC(=O)CC=CC(=O)[CH]C(C)C | COC(=O)CC=CC(=O)[CH-]C(C)C | 47.6 |
| CS[CH]C(=O)CCl | CS[CH-]C(=O)CCl | 51.2 |
| COC(=O)c1cc(C)nc([NH])c1 | COC(=O)c1cc(C)nc([NH-])c1 | 51.3 |
| CSCC(=O)[CH]Cl | CSCC(=O)[CH-]Cl | 51.4 |
| CC(=O)OC[CH]C=O | CC(=O)OC[CH-]C=O | 52.2 |
| COC(=O)c1nc(C[O])cs1 | COC(=O)c1nc(C[O-])cs1 | 55.4 |
| CC(=O)[CH]NS(=O)(=O)c1cccc(F)c1 | CC(=O)[CH-]NS(=O)(=O)c1cccc(F)c1 | 55.7 |
| COC(=O)[CH]C=CC(=O)CC(C)C | COC(=O)[CH-]C=CC(=O)CC(C)C | 58.0 |
| CP(C)C[Si](C)(C)c1cnc2ccc3c(C[O])nsc3c2c1 | CP(C)C[Si](C)(C)c1cnc2ccc3c(C[O-])nsc3c2c1 | 60.3 |
| C=C(C)CC(C#N)=N[O] | C=C(C)CC(C#N)=N[O-] | 61.6 |
| [CH2]C(=O)CNS(=O)(=O)c1cccc(F)c1 | [CH2-]C(=O)CNS(=O)(=O)c1cccc(F)c1 | 65.1 |
| O=C[CH]C(=O)Nc1cccc(C(F)(F)F)c1 | O=C[CH-]C(=O)Nc1cccc(C(F)(F)F)c1 | 79.1 |
| O=CCC(=O)[N]c1cccc(C(F)(F)F)c1 | O=CCC(=O)[N-]c1cccc(C(F)(F)F)c1 | 79.5 |
| C1=c2nnccc2=N[N]1 | c1cc2n[n-]cc2nn1 | 81.3 |
| CC(=O)C[N]S(=O)(=O)c1cccc(F)c1 | CC(=O)C[N-]S(=O)(=O)c1cccc(F)c1 | 84.7 |
| O=Cc1cccc(S(=O)(=O)[N]C[N+](=O)[O-])c1 | O=Cc1cccc(S(=O)(=O)[N-]C[N+](=O)[O-])c1 | 98.0 |